Calculated geometry (isolated molecules, Å, at the energy minimum)

CC(=O)Nc1cccc2cc(/N=C\c3ccccc3)c(O)nc12, C18H15N3O2:

38
CC(=O)Nc1cccc2cc(/N=C\c3ccccc3)c(O)nc12 C18H15N3O2
C -4.3369 -3.4811 -2.3596
C -2.8497 -3.6055 -2.1304
O -2.1765 -4.4385 -2.7084
N -2.3420 -2.6941 -1.2483
C -1.0129 -2.5117 -0.8681
C 0.0486 -3.2919 -1.2772
C 1.3498 -3.0061 -0.8149
C 1.5947 -1.9618 0.0394
C 0.5224 -1.1457 0.4670
C 0.6954 -0.0285 1.3186
C -0.3855 0.7349 1.6602
N -0.3781 1.8296 2.5438
C 0.4580 2.7922 2.4420
C 1.4703 3.0723 1.4021
C 1.2708 2.7895 0.0470
C 2.2482 3.1149 -0.8818
C 3.4365 3.7152 -0.4715
C 3.6344 4.0155 0.8706
C 2.6464 3.7108 1.7998
C -1.6752 0.3214 1.1986
O -2.7514 1.0248 1.5903
N -1.8722 -0.6867 0.4049
C -0.7865 -1.4190 0.0181
H -4.8429 -2.9243 -1.5741
H -4.4986 -2.9741 -3.3098
H -4.7585 -4.4790 -2.4348
H -2.9690 -2.0282 -0.8213
H -0.1300 -4.1152 -1.9476
H 2.1651 -3.6320 -1.1485
H 2.5957 -1.7463 0.3880
H 1.6830 0.2257 1.6814
H 0.4164 3.5269 3.2438
H 0.3525 2.3242 -0.2802
H 2.0840 2.8991 -1.9277
H 4.1982 3.9577 -1.1986
H 4.5482 4.4940 1.1922
H 2.7888 3.9608 2.8434
H -2.4414 1.6601 2.2516

Rotational constants (GHz): 0.522, 0.137, 0.122

CC(=O)Nc1cccc2ncc3c(CN)nncc3c12, C14H13N5O:

33
CC(=O)Nc1cccc2ncc3c(CN)nncc3c12 C14H13N5O
C -2.8788 -3.5234 -1.2245
C -2.9445 -2.0240 -1.3855
O -3.7090 -1.4836 -2.1563
N -2.0689 -1.3388 -0.5758
C -1.9601 0.0576 -0.4288
C -3.0704 0.8642 -0.5984
C -2.9991 2.2358 -0.3302
C -1.8429 2.7920 0.1613
C -0.7026 1.9924 0.3394
N 0.3962 2.6231 0.8897
C 1.4795 1.9358 1.0741
C 1.6253 0.5725 0.6576
C 2.8380 -0.1483 0.8055
C 4.0289 0.4350 1.5153
N 4.6084 1.5052 0.7023
N 3.0122 -1.3637 0.3271
N 2.0243 -1.9418 -0.3903
C 0.8607 -1.3426 -0.5078
C 0.5461 -0.0757 0.0542
C -0.7180 0.6218 -0.0257
H -1.9169 -3.8682 -0.8488
H -3.0822 -3.9810 -2.1873
H -3.6557 -3.8351 -0.5275
H -1.4961 -1.8982 0.0297
H -3.9931 0.4183 -0.9298
H -3.8787 2.8460 -0.4757
H -1.7721 3.8352 0.4298
H 2.3237 2.4470 1.5167
H 3.7164 0.8656 2.4677
H 4.7080 -0.3938 1.7234
H 5.3898 1.9248 1.1881
H 4.9743 1.1161 -0.1575
H 0.1573 -1.8701 -1.1321

Rotational constants (GHz): 0.587, 0.246, 0.178

CC(=O)Nc1cccc2nccc(C(C)C)c12, C14H16N2O:

33
CC(=O)Nc1cccc2nccc(C(C)C)c12 C14H16N2O
C 2.8909 0.2331 -1.2520
C 1.7619 1.0907 -1.7605
O 1.9110 2.2509 -2.0990
N 0.5254 0.5037 -1.8197
C 0.1916 -0.7586 -1.2513
C 0.3958 -1.8609 -2.0468
C 0.1917 -3.1665 -1.5668
C -0.2097 -3.3464 -0.2736
C -0.4415 -2.2367 0.5745
N -0.8208 -2.5513 1.8468
C -1.0326 -1.5540 2.6660
C -0.9269 -0.2001 2.2957
C -0.5716 0.1664 1.0194
C -0.6151 1.6334 0.6323
C -0.5780 2.5906 1.8194
C -1.8801 1.8971 -0.1929
C -0.2727 -0.9003 0.0994
H 3.7860 0.8433 -1.2116
H 2.6615 -0.1591 -0.2611
H 3.0531 -0.6200 -1.9087
H -0.2102 1.1385 -2.0849
H 0.7387 -1.6959 -3.0587
H 0.3649 -4.0126 -2.2158
H -0.3639 -4.3271 0.1516
H -1.3203 -1.8108 3.6787
H -1.1505 0.5500 3.0382
H 0.2513 1.8674 0.0214
H -1.4892 2.5391 2.4158
H 0.2733 2.3936 2.4699
H -0.4892 3.6104 1.4477
H -2.7615 1.7864 0.4400
H -1.9925 1.1952 -1.0195
H -1.8708 2.9104 -0.5938

Rotational constants (GHz): 0.581, 0.493, 0.314